Calculated proton affinities (isolated molecules, 298.15 K, from a machine-learned potential, ±0.019 eV):

**O=C(O)CCOO**

ion formed,atom,proton affinity (eV)
OOCCC(O)=[OH+],O,8.691
O=C([OH2+])CCOO,O,7.919

**O=C(O)COO**

ion formed,atom,proton affinity (eV)
OOCC(O)=[OH+],O,8.249
O=C([OH2+])COO,O,7.448
O=C(O)C[OH+]O,O,7.357